Computed conformers (gas phase, atoms numbered as in the SMILES, hydrogens last, ±0.1 kcal/mol):

CC(=O)O[C@H]1CCC(=O)[C@H]([N+](=O)[O-])C1:

| conformer | shape | ΔE (kcal/mol) |
| --- | --- | --- |
| 1 | C1-C2-O4-C5 -179°; C2-O4-C5-C6 81°; C8-C10-N11-O12 -89° | 0.00 |
| 2 | C1-C2-O4-C5 -180°; C2-O4-C5-C6 157°; C8-C10-N11-O12 91° | 0.19 |
| 3 | C1-C2-O4-C5 178°; C2-O4-C5-C6 81°; C8-C10-N11-O12 23° | 1.28 |
| 4 | C1-C2-O4-C5 -179°; C2-O4-C5-C6 157°; C8-C10-N11-O12 4° | 1.93 |
| 5 | C1-C2-O4-C5 -179°; C2-O4-C5-C6 79°; C8-C10-N11-O12 -54° | 4.03 |

Cc1ccc(CC(=O)NCC(N)=O)cc1:

| conformer | shape | ΔE (kcal/mol) |
| --- | --- | --- |
| 1 | C4-C5-C6-C7 -92°; C5-C6-C7-O8 -179°; C6-C7-N9-C10 178°; C7-N9-C10-C11 83°; N9-C10-C11-N12 -65°; hydrogen bond N12-H···O8 2.01 Å | 0.00 |
| 2 | C4-C5-C6-C7 -89°; C5-C6-C7-O8 -179°; C6-C7-N9-C10 178°; C7-N9-C10-C11 83°; N9-C10-C11-N12 -67°; hydrogen bond N12-H···O8 2.02 Å | 0.01 |
| 3 | C4-C5-C6-C7 -89°; C5-C6-C7-O8 177°; C6-C7-N9-C10 -177°; C7-N9-C10-C11 -83°; N9-C10-C11-N12 64°; hydrogen bond N12-H···O8 2.01 Å | 0.02 |
| 4 | C4-C5-C6-C7 92°; C5-C6-C7-O8 -176°; C6-C7-N9-C10 -180°; C7-N9-C10-C11 -82°; N9-C10-C11-N12 70°; hydrogen bond N12-H···O8 2.02 Å | 0.04 |
| 5 | C4-C5-C6-C7 -111°; C5-C6-C7-O8 -81°; C6-C7-N9-C10 -176°; C7-N9-C10-C11 82°; N9-C10-C11-N12 -67°; hydrogen bond N12-H···O8 2.04 Å | 1.48 |